Reaction enthalpies from bond strengths (calculated, gas phase, 298.15 K, bond dissociation enthalpies in kcal/mol, from a machine-learned potential, ±0.5 kcal/mol):

1-silylnaphthalene ([SiH3]c1cccc2ccccc12) + hydrogen chloride (Cl) -> [SiH3]c1cc(Cl)cc2ccccc12 + hydrogen ([H][H])
Broken: C-H in 1-silylnaphthalene ([SiH3]c1cccc2ccccc12) 112.6, Cl-H in hydrogen chloride (Cl) 103.0
Formed: C-Cl in [SiH3]c1cc(Cl)cc2ccccc12 96.9, H-H in hydrogen ([H][H]) 104.1
ΔH = 215.6 - 201.0 = 14.6 kcal/mol